Geometry and vibrations of CP(C)/C=C/OCCC#N, C7H12NOP (calculated, gas phase, Å, at the energy minimum)

Harmonic vibrations (cm^-1): 38, 60, 62, 103, 126, 146, 200, 209, 242, 257, 280, 290, 357, 368, 371, 517, 586, 693, 723, 791, 817, 834, 849, 889, 938, 954, 968, 981, 1019, 1090, 1100, 1204, 1239, 1260, 1313, 1315, 1318, 1330, 1364, 1431, 1466, 1468, 1477, 1481, 1485, 1528, 1654, 2303, 3024, 3026, 3031, 3079, 3080, 3112, 3112, 3130, 3131, 3133, 3145, 3201
Zero-point energy: 4.879 eV
Entropy at 298.15 K (vibrations below 60 cm^-1 counted as 60): 470.0 J/(mol K)
Rotational constants (GHz): 2.532, 0.367, 0.351

22
CP(C)/C=C/OCCC#N
H -1.89 3.88 -0.16
H -0.34 3.38 -0.85
H 3.21 -2.33 -1.03
C 2.54 -2.59 -0.21
C -1.14 3.09 -0.17
H -2.44 1.24 1.63
H 0.80 -1.75 0.76
H -0.72 2.99 0.84
P -1.91 1.53 -0.76
C -0.16 -0.46 -1.35
H 1.98 -0.54 0.21
H 2.05 -3.53 -0.47
H -3.79 1.94 0.72
H -0.11 0.37 0.59
H -3.45 0.22 0.59
H -0.61 -0.47 -2.33
O 0.83 -1.39 -1.28
C 3.31 -2.77 1.01
C -0.57 0.37 -0.39
C 1.50 -1.49 -0.04
C -2.99 1.20 0.69
N 3.91 -2.88 2.00